Computed interaction energies of CC(C)/C=C/S and C, S···C (isolated molecules, molecules kept rigid in the shapes that they have in contact, zero with the same shapes far apart, from a machine-learned potential, ±0.4 kJ/mol)

distance (Å): interaction energy (kJ/mol)
3.64: -3
3.84: -6
4.04: -6
4.24: -6
4.44: -5
4.74: -4
5.04: -3
5.54: -2
6.04: -1
7.04: -1
8.04: 0
10.04: 0